Conformers (calculated, gas phase, atoms numbered as in the SMILES, hydrogens last, ±0.4 kJ/mol):

**CC(=O)O/C=C\ON=O**

conformer: shape, relative energy (kJ/mol)
1: C1-C2-O4-C5 180°; C2-O4-C5-C6 180°; C5-C6-O7-N8 179°; C6-O7-N8-O9 -180°, 0.00
2: C1-C2-O4-C5 -176°; C2-O4-C5-C6 69°; C5-C6-O7-N8 -178°; C6-O7-N8-O9 180°, 11.05

**O=C([SiH3])CC(=O)Cl**

1: O1-C2-C4-C5 133°; C2-C4-C5-O6 5°, 0.00
2: O1-C2-C4-C5 5°; C2-C4-C5-O6 -99°, 5.95